Enthalpies of isomers, computed (isolated molecules, 298.15 K)

**C18H32FNO (±0.3 kcal/mol)**

{"isomer": "O[C@@H]1CCC[C@@H]1C[C@H]1CC[C@H]([C@@H](F)C2CCCCCC2)N1", "relative_enthalpy_kcal_per_mol": 3.4}
{"isomer": "O[C@@H]1CCC[C@@H]1C[C@@H]1CC[C@@H]([C@H](F)C2CCCCCC2)N1", "relative_enthalpy_kcal_per_mol": 1.9}
{"isomer": "O[C@@H]1CCC[C@@H]1C[C@H]1CC[C@@H]([C@@H](F)C2CCCCCC2)N1", "relative_enthalpy_kcal_per_mol": 0.6}
{"isomer": "O[C@@H]1CCC[C@@H]1C[C@H]1CC[C@H]([C@H](F)C2CCCCCC2)N1", "relative_enthalpy_kcal_per_mol": 0.0}

**C6H9F3O3Si (±0.6 kcal/mol)**

{"isomer": "C=C[C@@H](OC(=O)C[SiH3])OC(F)(F)F", "relative_enthalpy_kcal_per_mol": 27.7}
{"isomer": "C[Si](C)(C)C(=O)C(=O)OC(F)(F)F", "relative_enthalpy_kcal_per_mol": 0.0}

**C10H16ClNO4 (±0.3 kcal/mol)**

{"isomer": "CC[C@@H]1C[C@@H]([N+](=O)[O-])[C@H]2CO[C@H](Cl)C[C@H]2O1", "relative_enthalpy_kcal_per_mol": 3.1}
{"isomer": "CC[C@@H]1C[C@@H]([N+](=O)[O-])[C@@H]2CO[C@H](Cl)C[C@H]2O1", "relative_enthalpy_kcal_per_mol": 2.4}
{"isomer": "CC[C@@H]1C[C@@H]([N+](=O)[O-])[C@@H]2CO[C@@H](Cl)C[C@@H]2O1", "relative_enthalpy_kcal_per_mol": 0.7}
{"isomer": "CC[C@@H]1C[C@H]([N+](=O)[O-])[C@@H]2CO[C@H](Cl)C[C@@H]2O1", "relative_enthalpy_kcal_per_mol": 0.0}

**C6H5N3O (±0.5 kcal/mol)**

{"isomer": "c1coc(-n2ccnn2)c1", "relative_enthalpy_kcal_per_mol": 14.3}
{"isomer": "c1coc(-c2cnn[nH]2)c1", "relative_enthalpy_kcal_per_mol": 5.5}
{"isomer": "N#CCCC(O)(C#N)C#N", "relative_enthalpy_kcal_per_mol": 0.0}

**C14H18N2O6S2 (±0.3 kcal/mol)**

{"isomer": "CS(=O)(=O)/C=C/[C@@H]1O[C@H]2[C@@H](SC[C@@H]2NO)[C@@H]1CC(=O)c1cnoc1", "relative_enthalpy_kcal_per_mol": 10.7}
{"isomer": "CS(=O)(=O)/C=C/[C@@H]1O[C@H]2[C@@H](SC[C@H]2NO)[C@@H]1CC(=O)c1cnoc1", "relative_enthalpy_kcal_per_mol": 10.3}
{"isomer": "CS(=O)(=O)/C=C/[C@@H]1O[C@H]2[C@H](SC[C@@H]2NO)[C@H]1CC(=O)c1cnoc1", "relative_enthalpy_kcal_per_mol": 1.4}
{"isomer": "CS(=O)(=O)/C=C/[C@@H]1O[C@@H]2[C@@H](SC[C@H]2NO)[C@@H]1CC(=O)c1cnoc1", "relative_enthalpy_kcal_per_mol": 0.0}

**C11H22N2O3S (±0.7 kcal/mol)**

{"isomer": "CN[C@@H]1NC[C@@H](CO)[C@@]2(S(C)(=O)=O)CCC[C@@H]12", "relative_enthalpy_kcal_per_mol": 18.9}
{"isomer": "O=S(=O)(NC1CCCCC1)[C@@H]1CCOCNC1", "relative_enthalpy_kcal_per_mol": 17.2}
{"isomer": "CO[C@@H]1CCC[C@@H]2[C@@H]1N[C@@H](S(N)(=O)=O)C[C@@H]2C", "relative_enthalpy_kcal_per_mol": 7.1}
{"isomer": "O=S(=O)(NC1CCCCC1)[C@@H]1CC[C@@H](CO)N1", "relative_enthalpy_kcal_per_mol": 5.8}
{"isomer": "N[C@@H]1C[C@@H](S(N)(=O)=O)C[C@@H]2CCCC[C@H]2CO1", "relative_enthalpy_kcal_per_mol": 2.9}
{"isomer": "CC(=O)N[C@@H]1C[C@H](S(C)(=O)=O)CC[C@H]1N(C)C", "relative_enthalpy_kcal_per_mol": 0.0}

**C10H10BF3N2O4 (±0.9 kcal/mol)**

{"isomer": "O=[N+]([O-])c1ncc2c(c1B(O)OC(F)(F)F)CCCC2", "relative_enthalpy_kcal_per_mol": 37.8}
{"isomer": "C=COc1c(C(F)(F)F)ncc(B(O)O)c1NC(C)=O", "relative_enthalpy_kcal_per_mol": 0.0}

**C10H8N2 (±0.5 kcal/mol)**

{"isomer": "C[C@@H](C#N)c1ccc(C#N)cc1", "relative_enthalpy_kcal_per_mol": 7.1}
{"isomer": "N#CCCc1cccc(C#N)c1", "relative_enthalpy_kcal_per_mol": 6.5}
{"isomer": "N#CCc1c[nH]c2ccccc12", "relative_enthalpy_kcal_per_mol": 0.0}